# Computed proton affinities (gas phase, 298.15 K, ±0.5 kcal/mol)

## COCN=CC1CCC1

| ion formed | atom | proton affinity (kcal/mol) |
| --- | --- | --- |
| COC[NH+]=CC1CCC1 | N | 227.5 |
| C[OH+]CN=CC1CCC1 | O | 198.7 |

## COCN=CCC(C)=O

| ion formed | atom | proton affinity (kcal/mol) |
| --- | --- | --- |
| COC[NH+]=CCC(C)=O | N | 230.0 |
| C[OH+]CN=CCC(C)=O | O | 209.6 |

## COc1ccc(C=NCF)cc1

| ion formed | atom | proton affinity (kcal/mol) |
| --- | --- | --- |
| COc1ccc(C=[NH+]CF)cc1 | N | 224.1 |
| C[OH+]c1ccc(C=NCF)cc1 | O | 185.5 |

## COc1ccc(CN=CBr)cc1

| ion formed | atom | proton affinity (kcal/mol) |
| --- | --- | --- |
| COc1ccc(C[NH+]=CBr)cc1 | N | 215.1 |
| C[OH+]c1ccc(CN=CBr)cc1 | O | 187.6 |